**Conformers (calculated, gas phase, atoms numbered as in the SMILES, hydrogens last, ±0.1 kcal/mol)**

CC(C)(C)[C@@H]1CCCC[C@H]1S(C)(=O)=O:

conformer  shape                                                                      ΔE (kcal/mol)
1          C1-C2-C5-C6 -160°; C9-C10-S11-C12 -161°; C2 on C5 axial; S11 on C10 axial  0.00
2          C1-C2-C5-C6 -52°; C9-C10-S11-C12 -55°                                      0.28
3          C1-C2-C5-C6 -169°; C9-C10-S11-C12 -164°                                    0.55
4          C1-C2-C5-C6 77°; C9-C10-S11-C12 78°; C2 on C5 axial; S11 on C10 axial      1.77

CC(C)(C)[C@@H]1CCCC[C@H]1[N+](=O)[O-]:

conformer  shape                                                                              ΔE (kcal/mol)
1          C1-C2-C5-C6 -165°; C9-C10-N11-O12 63°; C2 on C5 equatorial; N11 on C10 equatorial  0.00
2          C1-C2-C5-C6 -68°; C9-C10-N11-O12 85°                                               3.19
3          C1-C2-C5-C6 -169°; C9-C10-N11-O12 92°                                              3.99
4          C1-C2-C5-C6 -68°; C9-C10-N11-O12 78°                                               4.24
5          C1-C2-C5-C6 81°; C9-C10-N11-O12 62°; C2 on C5 axial; N11 on C10 axial              4.55

CC(C)[C@@H]1CCCC[C@@H]1Br:

conformer  shape                                                    ΔE (kcal/mol)
1          C1-C2-C4-C5 -62°; C2 on C4 equatorial; Br10 on C9 axial  0.00
2          C1-C2-C4-C5 33°; C2 on C4 equatorial; Br10 on C9 axial   2.39
3          C1-C2-C4-C5 -54°; C2 on C4 axial; Br10 on C9 equatorial  5.80
4          C1-C2-C4-C5 179°                                         5.92
5          C1-C2-C4-C5 95°; C2 on C4 axial; Br10 on C9 equatorial   7.33

CC(C)[C@@H]1CCCC[C@H]1Br:

conformer  shape                                                          ΔE (kcal/mol)
1          C1-C2-C4-C5 64°; C2 on C4 equatorial; Br10 on C9 equatorial    0.00
2          C1-C2-C4-C5 -147°; C2 on C4 equatorial; Br10 on C9 equatorial  2.24
3          C1-C2-C4-C5 49°                                                5.17
4          C1-C2-C4-C5 -62°; C2 on C4 equatorial; Br10 on C9 equatorial   5.37
5          C1-C2-C4-C5 -45°                                               5.97

CC(C)[C@@H]1CCCC[C@@H]1C(C)(C)C:

conformer  shape                                                                        ΔE (kcal/mol)
1          C1-C2-C4-C5 -72°; C8-C9-C10-C11 -171°; C2 on C4 axial; C10 on C9 equatorial  0.00
2          C1-C2-C4-C5 -166°; C8-C9-C10-C11 -90°; C2 on C4 equatorial; C10 on C9 axial  1.70
3          C1-C2-C4-C5 -60°; C8-C9-C10-C11 -161°; C2 on C4 equatorial; C10 on C9 axial  3.26
4          C1-C2-C4-C5 38°; C8-C9-C10-C11 41°; C2 on C4 equatorial; C10 on C9 axial     3.79
5          C1-C2-C4-C5 91°; C8-C9-C10-C11 -179°; C2 on C4 axial; C10 on C9 equatorial   4.10

CC(C)[C@@H]1CCCC[C@@H]1C=O:

conformer  shape                                                                       ΔE (kcal/mol)
1          C1-C2-C4-C5 -58°; C8-C9-C10-O11 110°; C2 on C4 equatorial; C10 on C9 axial  0.00
2          C1-C2-C4-C5 38°; C8-C9-C10-O11 -12°; C2 on C4 equatorial; C10 on C9 axial   0.96
3          C1-C2-C4-C5 -59°; C8-C9-C10-O11 -134°                                       4.09
4          C1-C2-C4-C5 -58°; C8-C9-C10-O11 -5°                                         5.07
5          C1-C2-C4-C5 42°; C8-C9-C10-O11 -15°                                         5.70